Bond dissociation enthalpy by substituent, computed (gas phase, 298.15 K, machine-learned potential, ±2 kJ/mol)

substituent      molecule                product                           bond dissociation enthalpy (kJ/mol)
vinyl            C=CCNC(=O)NCC#N         [CH2]C=C + N#CCNC([NH])=O         324.5
ethynyl          C#CCNC(=O)NCC#N         C#C[CH2] + N#CCNC([NH])=O         328.9
phenyl           N#CCNC(=O)NCc1ccccc1    N#CCNC([NH])=O + [CH2]c1ccccc1    335.6
cyano            N#CCNC(=O)NCC#N         [CH2]C#N + N#CCNC([NH])=O         340.2
formyl           N#CCNC(=O)NCC=O         N#CCNC([NH])=O + [CH2]C=O         360.5
mercapto         N#CCNC(=O)NCS           N#CCNC([NH])=O + [CH2]S           363.4
methoxycarbonyl  COC(=O)CNC(=O)NCC#N     [CH2]C(=O)OC + N#CCNC([NH])=O     372.0
dimethylamino    CN(C)CNC(=O)NCC#N       [CH2]N(C)C + N#CCNC([NH])=O       374.6
cyclopropyl      N#CCNC(=O)NCC1CC1       N#CCNC([NH])=O + [CH2]C1CC1       376.5
carbamoyl        N#CCNC(=O)NCC(N)=O      N#CCNC([NH])=O + [CH2]C(N)=O      377.4
H                CNC(=O)NCC#N            [CH3] + N#CCNC([NH])=O            381.0
chloro           N#CCNC(=O)NCCl          N#CCNC([NH])=O + [CH2]Cl          381.5
acetamido        CC(=O)NCNC(=O)NCC#N     [CH2]NC(C)=O + N#CCNC([NH])=O     381.6
methyl           CCNC(=O)NCC#N           [CH2]C + N#CCNC([NH])=O           384.7
bromo            N#CCNC(=O)NCBr          N#CCNC([NH])=O + [CH2]Br          387.3
hydroxymethyl    N#CCNC(=O)NCCO          N#CCNC([NH])=O + [CH2]CO          395.5
aminomethyl      N#CCNC(=O)NCCN          N#CCNC([NH])=O + [CH2]CN          401.2
methylsulfonyl   CS(=O)(=O)CNC(=O)NCC#N  [CH2]S(C)(=O)=O + N#CCNC([NH])=O  402.2
acetoxy          CC(=O)OCNC(=O)NCC#N     [CH2]OC(C)=O + N#CCNC([NH])=O     403.7
fluoro           N#CCNC(=O)NCF           N#CCNC([NH])=O + [CH2]F           408.9

substituent      molecule                     product                           bond dissociation enthalpy (kJ/mol)
amino            Nc1c[nH]c2ccccc12            NC1=C[N]c2ccccc21 + [H]           335.3
dimethylamino    CN(C)c1c[nH]c2ccccc12        CN(C)C1=C[N]c2ccccc21 + [H]       336.4
hydroxy          Oc1c[nH]c2ccccc12            OC1=C[N]c2ccccc21 + [H]           350.6
methylthio       CSc1c[nH]c2ccccc12           CSC1=C[N]c2ccccc21 + [H]          357.6
acetamido        CC(=O)Nc1c[nH]c2ccccc12      CC(=O)NC1=C[N]c2ccccc21 + [H]     360.7
mercapto         Sc1c[nH]c2ccccc12            SC1=C[N]c2ccccc21 + [H]           363.3
phenyl           c1ccc(-c2c[nH]c3ccccc23)cc1  C1=C(c2ccccc2)c2ccccc2[N]1 + [H]  367.0
fluoro           Fc1c[nH]c2ccccc12            FC1=C[N]c2ccccc21 + [H]           368.2
acetoxy          CC(=O)Oc1c[nH]c2ccccc12      CC(=O)OC1=C[N]c2ccccc21 + [H]     370.9
chloro           Clc1c[nH]c2ccccc12           ClC1=C[N]c2ccccc21 + [H]          371.2
bromo            Brc1c[nH]c2ccccc12           BrC1=C[N]c2ccccc21 + [H]          373.0
isopropyl        CC(C)c1c[nH]c2ccccc12        CC(C)C1=C[N]c2ccccc21 + [H]       375.9
tert-butyl       CC(C)(C)c1c[nH]c2ccccc12     CC(C)(C)C1=C[N]c2ccccc21 + [H]    377.8
aminomethyl      NCc1c[nH]c2ccccc12           NCC1=C[N]c2ccccc21 + [H]          379.6
H                c1ccc2[nH]ccc2c1 (indole)    C1=Cc2ccccc2[N]1 + [H]            386.1
carbamoyl        NC(=O)c1c[nH]c2ccccc12       NC(=O)C1=C[N]c2ccccc21 + [H]      389.7
methoxycarbonyl  COC(=O)c1c[nH]c2ccccc12      COC(=O)C1=C[N]c2ccccc21 + [H]     393.8
formyl           O=Cc1c[nH]c2ccccc12          O=CC1=C[N]c2ccccc21 + [H]         395.3
carboxy          O=C(O)c1c[nH]c2ccccc12       O=C(O)C1=C[N]c2ccccc21 + [H]      396.9
trifluoromethyl  FC(F)(F)c1c[nH]c2ccccc12     FC(F)(F)C1=C[N]c2ccccc21 + [H]    399.6

substituent  molecule           product                    bond dissociation enthalpy (kJ/mol)
methyl       CCC(=N)OCC#N       CCC(=[N])OCC#N + [H]       415.9
H            CC(=N)OCC#N        CC(=[N])OCC#N + [H]        417.5
vinyl        C=CCC(=N)OCC#N     C=CCC(=[N])OCC#N + [H]     421.3
oxiranyl     N#CCOC(=N)CC1CO1   [N]=C(CC1CO1)OCC#N + [H]   423.0
carboxy      N#CCOC(=N)CC(=O)O  [N]=C(CC(=O)O)OCC#N + [H]  425.7
bromo        N#CCOC(=N)CBr      [N]=C(CBr)OCC#N + [H]      426.0